# Reaction enthalpies from bond strengths, computed (gas phase, 298.15 K, bond dissociation enthalpies in kJ/mol, machine-learned potential, ±2 kJ/mol)

COC(=O)C1CCN([N+](=O)[O-])CC1 + ClCl → Cl + O=C(OCCl)C1CCN([N+](=O)[O-])CC1: ΔH -111 kJ/mol
  broken: H-C in COC(=O)C1CCN([N+](=O)[O-])CC1 417, Cl-Cl in ClCl 242
  formed: H-Cl in Cl 431, C-Cl in O=C(OCCl)C1CCN([N+](=O)[O-])CC1 339

COC(=O)N1CCC(Br)CC1 + Cl → COC(=O)N1CCC(Br)C(Cl)C1 + [H][H]: ΔH 64 kJ/mol
  broken: C-H in COC(=O)N1CCC(Br)CC1 408, Cl-H in Cl 431
  formed: C-Cl in COC(=O)N1CCC(Br)C(Cl)C1 340, H-H in [H][H] 435